# Calculated electron affinities of radicals (isolated molecules, 298.15 K, from a machine-learned potential, ±0.5 kcal/mol)

{"radical": "N#Cc1ccc([CH]C(N)=O)cc1", "anion": "N#Cc1ccc([CH-]C(N)=O)cc1", "electron_affinity_kcal_per_mol": 57.7}
{"radical": "N#Cc1ccc(CC([NH])=O)cc1", "anion": "N#Cc1ccc(CC([NH-])=O)cc1", "electron_affinity_kcal_per_mol": 78.1}